Effects of one substituent, calculated (gas phase, 298.15 K, machine-learned potential, ±0.02 eV)

Bond dissociation enthalpy:

| substituent | molecule | product | bond dissociation enthalpy (eV) |
| --- | --- | --- | --- |
| vinyl | C=CN1CC(C(F)(F)F)CC1=O | C=CN1CC(C(F)(F)F)[CH]C1=O + [H] | 4.150 |
| acetyl | CC(=O)N1CC(C(F)(F)F)CC1=O | CC(=O)N1CC(C(F)(F)F)[CH]C1=O + [H] | 4.153 |
| carbamoyl | NC(=O)N1CC(C(F)(F)F)CC1=O | NC(=O)N1CC(C(F)(F)F)[CH]C1=O + [H] | 4.156 |
| hydroxy | O=C1CC(C(F)(F)F)CN1O | O=C1[CH]C(C(F)(F)F)CN1O + [H] | 4.160 |
| methoxycarbonyl | COC(=O)N1CC(C(F)(F)F)CC1=O | COC(=O)N1CC(C(F)(F)F)[CH]C1=O + [H] | 4.165 |
| ethynyl | C#CN1CC(C(F)(F)F)CC1=O | C#CN1CC(C(F)(F)F)[CH]C1=O + [H] | 4.168 |
| cyano | N#CN1CC(C(F)(F)F)CC1=O | N#CN1CC(C(F)(F)F)[CH]C1=O + [H] | 4.178 |
| methoxy | CON1CC(C(F)(F)F)CC1=O | CON1CC(C(F)(F)F)[CH]C1=O + [H] | 4.180 |
| fluoro | O=C1CC(C(F)(F)F)CN1F | O=C1[CH]C(C(F)(F)F)CN1F + [H] | 4.180 |
| methylthio | CSN1CC(C(F)(F)F)CC1=O | CSN1CC(C(F)(F)F)[CH]C1=O + [H] | 4.180 |
| tert-butyl | CC(C)(C)N1CC(C(F)(F)F)CC1=O | CC(C)(C)N1CC(C(F)(F)F)[CH]C1=O + [H] | 4.181 |
| methylsulfonyl | CS(=O)(=O)N1CC(C(F)(F)F)CC1=O | CS(=O)(=O)N1CC(C(F)(F)F)[CH]C1=O + [H] | 4.182 |
| aminomethyl | NCN1CC(C(F)(F)F)CC1=O | NCN1CC(C(F)(F)F)[CH]C1=O + [H] | 4.186 |
| acetamido | CC(=O)NN1CC(C(F)(F)F)CC1=O | CC(=O)NN1CC(C(F)(F)F)[CH]C1=O + [H] | 4.186 |
| isopropyl | CC(C)N1CC(C(F)(F)F)CC1=O | CC(C)N1CC(C(F)(F)F)[CH]C1=O + [H] | 4.187 |
| hydroxymethyl | O=C1CC(C(F)(F)F)CN1CO | O=C1[CH]C(C(F)(F)F)CN1CO + [H] | 4.187 |
| trifluoromethyl | O=C1CC(C(F)(F)F)CN1C(F)(F)F | O=C1[CH]C(C(F)(F)F)CN1C(F)(F)F + [H] | 4.189 |
| methyl | CN1CC(C(F)(F)F)CC1=O | CN1CC(C(F)(F)F)[CH]C1=O + [H] | 4.190 |
| chloro | O=C1CC(C(F)(F)F)CN1Cl | O=C1[CH]C(C(F)(F)F)CN1Cl + [H] | 4.194 |
| bromo | O=C1CC(C(F)(F)F)CN1Br | O=C1[CH]C(C(F)(F)F)CN1Br + [H] | 4.195 |

| substituent | molecule | product | bond dissociation enthalpy (eV) |
| --- | --- | --- | --- |
| benzyl | CS(=O)(=O)CNCCc1ccccc1 | CS(=O)(=O)[CH]NCCc1ccccc1 + [H] | 3.791 |
| tert-butyl | CC(C)(C)CNCS(C)(=O)=O | CC(C)(C)CN[CH]S(C)(=O)=O + [H] | 3.810 |
| methyl | CCNCS(C)(=O)=O | CCN[CH]S(C)(=O)=O + [H] | 3.820 |
| cyclopropyl | CS(=O)(=O)CNCC1CC1 | CS(=O)(=O)[CH]NCC1CC1 + [H] | 3.821 |
| vinyl | C=CCNCS(C)(=O)=O | C=CCN[CH]S(C)(=O)=O + [H] | 3.838 |
| dimethylamino | CN(C)CNCS(C)(=O)=O | CN(C)CN[CH]S(C)(=O)=O + [H] | 3.879 |
| acetamido | CC(=O)NCNCS(C)(=O)=O | CC(=O)NCN[CH]S(C)(=O)=O + [H] | 3.891 |
| trifluoromethyl | CS(=O)(=O)CNCC(F)(F)F | CS(=O)(=O)[CH]NCC(F)(F)F + [H] | 3.895 |
| ethynyl | C#CCNCS(C)(=O)=O | C#CCN[CH]S(C)(=O)=O + [H] | 3.913 |
| aminomethyl | CS(=O)(=O)CNCCN | CS(=O)(=O)[CH]NCCN + [H] | 3.918 |
| mercapto | CS(=O)(=O)CNCS | CS(=O)(=O)[CH]NCS + [H] | 3.923 |
| bromo | CS(=O)(=O)CNCBr | CS(=O)(=O)[CH]NCBr + [H] | 3.929 |
| methylsulfonyl | CS(=O)(=O)CNCS(C)(=O)=O | CS(=O)(=O)[CH]NCS(C)(=O)=O + [H] | 3.929 |
| hydroxymethyl | CS(=O)(=O)CNCCO | CS(=O)(=O)[CH]NCCO + [H] | 3.930 |
| methoxy | COCNCS(C)(=O)=O | COCN[CH]S(C)(=O)=O + [H] | 3.935 |
| nitro | CS(=O)(=O)CNC[N+](=O)[O-] | CS(=O)(=O)[CH]NC[N+](=O)[O-] + [H] | 3.964 |
| fluoro | CS(=O)(=O)CNCF | CS(=O)(=O)[CH]NCF + [H] | 3.974 |
| acetyl | CC(=O)CNCS(C)(=O)=O | CC(=O)CN[CH]S(C)(=O)=O + [H] | 3.979 |
| methoxycarbonyl | COC(=O)CNCS(C)(=O)=O | COC(=O)CN[CH]S(C)(=O)=O + [H] | 3.995 |
| acetoxy | CC(=O)OCNCS(C)(=O)=O | CC(=O)OCN[CH]S(C)(=O)=O + [H] | 4.015 |

Deprotonation enthalpy:

| substituent | molecule | product | deprotonation enthalpy (eV) |
| --- | --- | --- | --- |
| bromo | C=C(C)c1ccc(Br)[nH]1 | C=C(C)c1ccc(Br)[n-]1 | 14.829 |
| phenoxy | C=C(C)c1ccc(Oc2ccccc2)[nH]1 | C=C(C)c1ccc(Oc2ccccc2)[n-]1 | 14.858 |
| silyl | C=C(C)c1ccc([SiH3])[nH]1 | C=C(C)c1ccc([SiH3])[n-]1 | 15.069 |
| benzyl | C=C(C)c1ccc(Cc2ccccc2)[nH]1 | C=C(C)c1ccc(Cc2ccccc2)[n-]1 | 15.171 |
| amino | C=C(C)c1ccc(N)[nH]1 | C=C(C)c1ccc(N)[n-]1 | 15.251 |
| H | C=C(C)c1ccc[nH]1 | C=C(C)c1ccc[n-]1 | 15.331 |